A relaxed molecule, calculated positions (Å). Atoms in the order of the SMILES, hydrogens last

CO/C(CN)=N/Cc1ccc(N)cc1

atom x y z
C1 0.707 2.150 3.214
O2 0.802 2.468 1.828
C3 -0.022 1.778 1.012
C4 0.225 2.161 -0.432
N5 0.494 3.570 -0.682
N6 -0.826 0.923 1.490
C7 -1.673 0.170 0.570
C8 -0.915 -0.886 -0.198
C9 0.023 -1.700 0.439
C10 0.713 -2.679 -0.257
C11 0.482 -2.880 -1.621
N12 1.223 -3.825 -2.336
C13 -0.451 -2.069 -2.264
C14 -1.135 -1.087 -1.557
H15 1.441 2.777 3.708
H16 0.925 1.096 3.378
H17 -0.294 2.358 3.585
H18 -0.624 1.852 -1.037
H19 1.078 1.574 -0.779
H20 1.262 3.873 -0.097
H21 -0.305 4.126 -0.406
H22 -2.446 -0.303 1.174
H23 -2.187 0.824 -0.139
H24 0.218 -1.554 1.494
H25 1.442 -3.295 0.255
H26 0.762 -4.167 -3.162
H27 1.566 -4.587 -1.774
H28 -0.634 -2.199 -3.323
H29 -1.851 -0.465 -2.080

Bonds of each atom but hydrogen, with their lengths:
C1: O2 1.425, H15 1.084, H16 1.089, H17 1.088
O2: C1 1.425, C3 1.349
C3: O2 1.349, C4 1.514, N6 1.267
C4: C3 1.514, N5 1.456, H18 1.087, H19 1.092
N5: C4 1.456, H20 1.012, H21 1.012
N6: C3 1.267, C7 1.460
C7: N6 1.460, C8 1.510, H22 1.089, H23 1.093
C8: C7 1.510, C9 1.396, C14 1.391
C9: C8 1.396, C10 1.385, H24 1.083
C10: C9 1.385, C11 1.398, H25 1.083
C11: C10 1.398, N12 1.398, C13 1.393
N12: C11 1.398, H26 1.006, H27 1.007
C13: C11 1.393, C14 1.390, H28 1.083
C14: C8 1.391, C13 1.390, H29 1.083